# Bonds broken and formed (calculated, isolated molecules, 298.15 K, bond dissociation enthalpies in kcal/mol, from a machine-learned potential, ±0.6 kcal/mol)

CC(=O)NC1CCC(CN)C(C2CC2)C1 + hydrogen bromide, Br → bromocyclopropane, BrC1CC1 + CC(=O)NC1CCC(CN)CC1; broken C-C in CC(=O)NC1CCC(CN)C(C2CC2)C1 98.1, Br-H in hydrogen bromide, Br 87.2; formed C-Br in bromocyclopropane, BrC1CC1 77.5, C-H in CC(=O)NC1CCC(CN)CC1 97.9; ΔH 185.3 - 175.4 = 9.9 kcal/mol

CC(=O)NC1CCC(CN)C(F)C1 + water, O → CC(=O)NO + NCC1CCCCC1F; broken N-C in CC(=O)NC1CCC(CN)C(F)C1 96.8, O-H in water, O 118.6; formed N-O in CC(=O)NO 70.3, C-H in NCC1CCCCC1F 99.2; ΔH 215.4 - 169.5 = 45.9 kcal/mol

CC(=O)NC1CCC(O)CC1C(N)=O + ammonia, N → NC(=O)C1CC(O)CCC1N + acetamide, CC(N)=O; broken C-N in CC(=O)NC1CCC(O)CC1C(N)=O 101.0, N-H in ammonia, N 107.2; formed C-N in NC(=O)C1CC(O)CCC1N 88.6, N-H in acetamide, CC(N)=O 111.6; ΔH 208.2 - 200.2 = 8.0 kcal/mol

CC(=O)NC1CCC([N+](=O)[O-])CC1C(C)C + hydrogen bromide, Br → CC(C)Br + CC(=O)NC1CCC([N+](=O)[O-])CC1; broken C-C in CC(=O)NC1CCC([N+](=O)[O-])CC1C(C)C 86.5, Br-H in hydrogen bromide, Br 87.2; formed C-Br in CC(C)Br 71.2, C-H in CC(=O)NC1CCC([N+](=O)[O-])CC1 99.8; ΔH 173.7 - 171.0 = 2.7 kcal/mol